## Bond strengths of O=NCC[SiH3] (computed, isolated molecules, 298.15 K, machine-learned potential, ±1.7 kJ/mol)

bond: radicals formed | bond dissociation enthalpy (kJ/mol)
- C-H: O=NC[CH][SiH3] + hydrogen atom, [H] | 409
- Si-H: O=NCC[SiH2] + hydrogen atom, [H] | 387
- C-Si: [CH2]CN=O + [SiH3] | 357
- C-H: O=N[CH]C[SiH3] + hydrogen atom, [H] | 287
- C-C: [CH2]N=O + [CH2][SiH3] | 243
- C-N: [N]=O + [CH2]C[SiH3] | 161